Conformers (computed, isolated molecules, atoms numbered as in the SMILES, hydrogens last, machine-learned potential, ±0.4 kJ/mol)

**N/C(O)=C/C(=O)COC(F)(F)F**

conformer	shape	ΔE (kJ/mol)
1	H13-N1-C2-O3 177°; N1-C2-O3-H15 179°; C2-C4-C5-O6 0°; C4-C5-C7-O8 0°; C5-C7-O8-C9 -179°; hydrogen bond O3-H···O6 1.52 Å	0.0
2	H13-N1-C2-O3 4°; N1-C2-O3-H15 180°; C2-C4-C5-O6 0°; C4-C5-C7-O8 -3°; C5-C7-O8-C9 -106°; hydrogen bond O3-H···O6 1.52 Å	1.7
3	H13-N1-C2-O3 -10°; N1-C2-O3-H15 -179°; C2-C4-C5-O6 1°; C4-C5-C7-O8 -167°; C5-C7-O8-C9 91°; hydrogen bond O3-H···O6 1.55 Å	13.0
4	H13-N1-C2-O3 12°; N1-C2-O3-H15 178°; C2-C4-C5-O6 0°; C4-C5-C7-O8 176°; C5-C7-O8-C9 177°; hydrogen bond O3-H···O6 1.56 Å	13.9

**N/C(O)=C\C(=O)COC(F)(F)F**

conformer	shape	ΔE (kJ/mol)
1	H13-N1-C2-O3 180°; N1-C2-O3-H15 -179°; C2-C4-C5-O6 0°; C4-C5-C7-O8 6°; C5-C7-O8-C9 -171°; hydrogen bond N1-H···O6 1.85 Å	0.0
2	H13-N1-C2-O3 0°; N1-C2-O3-H15 -180°; C2-C4-C5-O6 0°; C4-C5-C7-O8 177°; C5-C7-O8-C9 -95°; hydrogen bond N1-H···O6 1.87 Å	12.4
3	H13-N1-C2-O3 1°; N1-C2-O3-H15 -179°; C2-C4-C5-O6 -1°; C4-C5-C7-O8 172°; C5-C7-O8-C9 172°; hydrogen bond N1-H···O6 1.87 Å	12.8
4	H13-N1-C2-O3 -174°; N1-C2-O3-H15 -14°; C2-C4-C5-O6 2°; C4-C5-C7-O8 4°; C5-C7-O8-C9 -171°; hydrogen bond N1-H···O6 1.82 Å	15.8
5	H13-N1-C2-O3 -26°; N1-C2-O3-H15 -14°; C2-C4-C5-O6 2°; C4-C5-C7-O8 -7°; C5-C7-O8-C9 -100°; hydrogen bond N1-H···O6 1.83 Å	17.3

**O=C(F)C(=O)CCO**

conformer	shape	ΔE (kJ/mol)
1	O1-C2-C4-O5 -179°; C2-C4-C6-C7 -177°; C4-C6-C7-O8 -65°; C6-C7-O8-H13 71°; hydrogen bond O8-H···O5 2.27 Å	0.0
2	O1-C2-C4-O5 -4°; C2-C4-C6-C7 -178°; C4-C6-C7-O8 -65°; C6-C7-O8-H13 72°; hydrogen bond O8-H···O5 2.28 Å	6.1
3	O1-C2-C4-O5 -156°; C2-C4-C6-C7 51°; C4-C6-C7-O8 45°; C6-C7-O8-H13 -177°	7.4
4	O1-C2-C4-O5 -179°; C2-C4-C6-C7 -180°; C4-C6-C7-O8 -175°; C6-C7-O8-H13 -73°	10.5
5	O1-C2-C4-O5 172°; C2-C4-C6-C7 62°; C4-C6-C7-O8 -98°; C6-C7-O8-H13 60°; hydrogen bond O8-H···O1 2.01 Å	11.4

**C#CCc1nc(C)n(C(C)C)c1C(C)(C)F**

conformer	shape	ΔE (kJ/mol)
1	C2-C3-C4-N5 -107°; C6-N8-C9-C10 54°; N8-C12-C13-C14 -165°	0.0
2	C2-C3-C4-N5 -98°; C6-N8-C9-C10 -57°; N8-C12-C13-C14 168°	5.4
3	C2-C3-C4-N5 111°; C6-N8-C9-C10 -132°; N8-C12-C13-C14 -80°	7.2
4	C2-C3-C4-N5 -96°; C6-N8-C9-C10 -127°; N8-C12-C13-C14 -87°	13.2
5	C2-C3-C4-N5 -105°; C6-N8-C9-C10 54°; N8-C12-C13-C14 -60°	15.3